Bonds broken and formed (calculated, isolated molecules, 298.15 K, bond dissociation enthalpies in kcal/mol, machine-learned potential, ±0.5 kcal/mol)

Cc1ccc(C(Cl)Cl)cc1 + ClCl (chlorine) -> Cl (hydrogen chloride) + Cc1ccc(C(Cl)(Cl)Cl)cc1; broken H-C in Cc1ccc(C(Cl)Cl)cc1 95.3, Cl-Cl in ClCl (chlorine) 57.8; formed H-Cl in Cl (hydrogen chloride) 103.0, C-Cl in Cc1ccc(C(Cl)(Cl)Cl)cc1 72.0; ΔH 153.1 - 175.0 = -21.9 kcal/mol